**Electron affinities of radicals, calculated (isolated molecules, 298.15 K, ±0.5 kcal/mol)**

| radical | anion | electron affinity (kcal/mol) |
| --- | --- | --- |
| [CH2]C(=O)c1cncc(C(C)=O)c1 | [CH2-]C(=O)c1cncc(C(C)=O)c1 | 58.4 |
| [CH2]C(=O)c1cncc(C(C)C)c1 | [CH2-]C(=O)c1cncc(C(C)C)c1 | 52.1 |
| [CH2]C(=O)c1cncc(C)c1 | [CH2-]C(=O)c1cncc(C)c1 | 51.7 |
| [CH2]C(=O)c1cncc(C2CC2)c1 | [CH2-]C(=O)c1cncc(C2CC2)c1 | 52.8 |
| [CH2]C(=O)c1cncc(Cc2ccccc2)c1 | [CH2-]C(=O)c1cncc(Cc2ccccc2)c1 | 53.2 |
| [CH2]C(=O)c1cncc(S(C)(=O)=O)c1 | [CH2-]C(=O)c1cncc(S(C)(=O)=O)c1 | 62.1 |
| [CH2]S(=O)(=O)c1cncc(C(C)=O)c1 | [CH2-]S(=O)(=O)c1cncc(C(C)=O)c1 | 64.7 |
| [CH2]C(=O)c1cncc([N+](=O)[O-])c1 | [CH2-]C(=O)c1cncc([N+](=O)[O-])c1 | 63.1 |
| CC(C)(C)c1cncc(C([NH])=O)c1 | CC(C)(C)c1cncc(C([NH-])=O)c1 | 74.7 |